# Enthalpies of isomers of C10H9NO, calculated (isolated molecules, 298.15 K, machine-learned potential, ±0.9 kJ/mol)

isomer: ΔH relative to the lowest isomer listed (kJ/mol)
C1=C([C@H]2CO2)[C@H]1c1ccncc1: 0.0
C1=C([C@H]2CO2)[C@@H]1c1ccncc1: 3.5